Vibrations of C=CC/C(=C/c1ccc(Cl)cc1)C1CC1, C14H15Cl (calculated, isolated molecules, harmonic)

Frequencies (harmonic, cm-1): 31, 35, 60, 64, 92, 110, 146, 200, 226, 246, 262, 302, 353, 405, 417, 419, 442, 518, 538, 590, 641, 679, 714, 739, 746, 801, 830, 834, 841, 849, 890, 923, 935, 938, 957, 968, 973, 983, 1022, 1035, 1056, 1086, 1092, 1120, 1122, 1128, 1134, 1178, 1197, 1203, 1227, 1238, 1250, 1306, 1310, 1323, 1328, 1358, 1425, 1441, 1454, 1471, 1478, 1513, 1529, 1610, 1642, 1686, 1698, 3030, 3080, 3133, 3140, 3140, 3142, 3149, 3149, 3178, 3200, 3211, 3214, 3228, 3235, 3242
Zero-point energy: 155.6 kcal/mol
Entropy at 298.15 K (vibrations below 60 cm^-1 counted as 60): 510.1 J/(mol K)
Rotational constants (GHz): 1.399, 0.221, 0.210